Enthalpies of homolysis, computed (isolated molecules, 298.15 K, ±0.02 eV)

**O=CC1NC(=O)C1CF**

bond,radicals formed,enthalpy of homolysis (eV)
C-F,[CH2]C1C(=O)NC1C=O + [F],4.826
N-H,O=CC1[N]C(=O)C1CF + [H],4.698
C-H,O=CC1NC(=O)[C]1CF + [H],4.310
C-H,O=CC1NC(=O)C1[CH]F + [H],4.295
C-C,O=CC1[CH]C(=O)N1 + [CH2]F,3.999
C-H,O=[C]C1NC(=O)C1CF + [H],3.912
C-H,O=C[C]1NC(=O)C1CF + [H],3.656
C-C,[CH]=O + O=C1N[CH]C1CF,3.519

**O=[N+]([O-])c1cn[nH]c1**

bond,radicals formed,enthalpy of homolysis (eV)
C-H,O=[N+]([O-])c1[c][nH]nc1 + [H],5.295
C-H,O=[N+]([O-])c1[c]n[nH]c1 + [H],5.205
N-H,O=[N+]([O-])C1=C[N]N=C1 + [H],4.932
C-N,O=[N+][O-] + [c]1cn[nH]c1,3.408